Calculated reaction enthalpies from bond strengths (isolated molecules, 298.15 K, bond dissociation enthalpies in kcal/mol, ±0.5 kcal/mol)

C=CN1CCOC(S)C1 + CCl (chloromethane) -> CN1CCOC(S)C1 + C=CCl (vinyl chloride)
Broken: N-C in C=CN1CCOC(S)C1 97.2, C-Cl in CCl (chloromethane) 83.6
Formed: N-C in CN1CCOC(S)C1 81.4, C-Cl in C=CCl (vinyl chloride) 94.6
ΔH = 180.8 - 176.0 = 4.8 kcal/mol